## Proton affinities (computed, isolated molecules, 298.15 K, ±2 kJ/mol)

### NCOCOCO

ion formed,atom,proton affinity (kJ/mol)
[NH3+]COCOCO,N,930.9

### NCOCOC[SiH3]

ion formed,atom,proton affinity (kJ/mol)
[NH3+]COCOC[SiH3],N,917.6

### Nc1ccc(COCOCC(F)F)cc1

ion formed,atom,proton affinity (kJ/mol)
[NH3+]c1ccc(COCOCC(F)F)cc1,N,882.6
Nc1ccc(C[OH+]COCC(F)F)cc1,O,865.3
Nc1ccc(COC[OH+]CC(F)F)cc1,O,840.9

### Nc1ccc(COCOCc2ccccc2)cc1

ion formed,atom,proton affinity (kJ/mol)
[NH3+]c1ccc(COCOCc2ccccc2)cc1,N,931.9
Nc1ccc(C[OH+]COCc2ccccc2)cc1,O,891.8
Nc1ccc(COC[OH+]Cc2ccccc2)cc1,O,890.5

### O=C(O)CCOCOCO

ion formed,atom,proton affinity (kJ/mol)
O=C(O)CCOCOC[OH2+],O,881.2
OCOCOCCC(O)=[OH+],O,877.2
O=C(O)CCOC[OH+]CO,O,871.7
O=C(O)CC[OH+]COCO,O,857.5
O=C([OH2+])CCOCOCO,O,798.7

### O=C(O)CCOCOCOc1ccccc1

ion formed,atom,proton affinity (kJ/mol)
O=C(O)CCOCOC[OH+]c1ccccc1,O,899.1
OC(=[OH+])CCOCOCOc1ccccc1,O,895.8
O=C(O)CC[OH+]COCOc1ccccc1,O,868.9
O=C(O)CCOC[OH+]COc1ccccc1,O,862.6
O=C([OH2+])CCOCOCOc1ccccc1,O,828.2

### O=C(O)COCOCC1CCC1

ion formed,atom,proton affinity (kJ/mol)
O=C(O)COC[OH+]CC1CCC1,O,882.8
O=C(O)C[OH+]COCC1CCC1,O,812.4

### O=CCOCOCc1ccccc1

ion formed,atom,proton affinity (kJ/mol)
O=CCOC[OH+]Cc1ccccc1,O,879.2
O=CC[OH+]COCc1ccccc1,O,845.4